Calculated conformers (gas phase, atoms numbered as in the SMILES, hydrogens last, machine-learned potential, ±0.1 kcal/mol)

C=C(C)/C=C/c1ccc(C(F)(F)F)cc1:

| conformer | shape | ΔE (kcal/mol) |
| --- | --- | --- |
| 1 | C1-C2-C4-C5 -180°; C4-C5-C6-C7 168°; C8-C9-C10-F11 76° | 0.00 |
| 2 | C1-C2-C4-C5 35°; C4-C5-C6-C7 17°; C8-C9-C10-F11 -18° | 3.11 |

C=C(C)/C=C\c1ccc(C(F)(F)F)cc1:

| conformer | shape | ΔE (kcal/mol) |
| --- | --- | --- |
| 1 | C1-C2-C4-C5 173°; C4-C5-C6-C7 -62°; C8-C9-C10-F11 23° | 0.00 |
| 2 | C1-C2-C4-C5 -180°; C4-C5-C6-C7 -92°; C8-C9-C10-F11 -151° | 0.15 |
| 3 | C1-C2-C4-C5 48°; C4-C5-C6-C7 -138°; C8-C9-C10-F11 -27° | 0.34 |

C=C(/C=C/B(O)O)C(=O)O:

| conformer | shape | ΔE (kcal/mol) |
| --- | --- | --- |
| 1 | C1-C2-C3-C4 179°; C3-C4-B5-O6 -179°; C4-B5-O6-H15 0°; C4-B5-O7-H16 -180°; C1-C2-C8-O9 171° | 0.00 |
| 2 | C1-C2-C3-C4 -24°; C3-C4-B5-O6 -172°; C4-B5-O6-H15 -180°; C4-B5-O7-H16 2°; C1-C2-C8-O9 -173° | 0.58 |
| 3 | C1-C2-C3-C4 31°; C3-C4-B5-O6 0°; C4-B5-O6-H15 180°; C4-B5-O7-H16 -180°; C1-C2-C8-O9 -7° | 3.69 |

C=C(/C=C/B(O)O)C(=O)OC:

| conformer | shape | ΔE (kcal/mol) |
| --- | --- | --- |
| 1 | C1-C2-C3-C4 -22°; C3-C4-B5-O6 12°; C4-B5-O6-H16 2°; C4-B5-O7-H17 -180°; C1-C2-C8-O9 -174° | 0.00 |
| 2 | C1-C2-C3-C4 34°; C3-C4-B5-O6 -180°; C4-B5-O6-H16 0°; C4-B5-O7-H17 -180°; C1-C2-C8-O9 -5° | 0.53 |
| 3 | C1-C2-C3-C4 173°; C3-C4-B5-O6 -1°; C4-B5-O6-H16 180°; C4-B5-O7-H17 0°; C1-C2-C8-O9 -26° | 0.78 |

C=C(/C=C\B(O)O)C(=O)OC:

| conformer | shape | ΔE (kcal/mol) |
| --- | --- | --- |
| 1 | C1-C2-C3-C4 -52°; C3-C4-B5-O6 -10°; C4-B5-O6-H16 4°; C4-B5-O7-H17 178°; C1-C2-C8-O9 6° | 0.00 |
| 2 | C1-C2-C3-C4 -47°; C3-C4-B5-O6 -6°; C4-B5-O6-H16 -177°; C4-B5-O7-H17 -2°; C1-C2-C8-O9 4° | 2.25 |
| 3 | C1-C2-C3-C4 -50°; C3-C4-B5-O6 -16°; C4-B5-O6-H16 4°; C4-B5-O7-H17 -2°; C1-C2-C8-O9 8° | 2.39 |

C=C(/C=C\B(O)O)C(F)F:

| conformer | shape | ΔE (kcal/mol) |
| --- | --- | --- |
| 1 | C1-C2-C3-C4 -50°; C3-C4-B5-O6 165°; C4-B5-O6-H15 178°; C4-B5-O7-H16 3°; C1-C2-C8-F9 119° | 0.00 |
| 2 | C1-C2-C3-C4 180°; C3-C4-B5-O6 -61°; C4-B5-O6-H15 -178°; C4-B5-O7-H16 -8°; C1-C2-C8-F9 5° | 0.28 |
| 3 | C1-C2-C3-C4 -46°; C3-C4-B5-O6 -156°; C4-B5-O6-H15 2°; C4-B5-O7-H16 -178°; C1-C2-C8-F9 124° | 1.86 |